Reaction enthalpies from bond strengths (calculated, gas phase, 298.15 K, bond dissociation enthalpies in kJ/mol, machine-learned potential, ±2 kJ/mol):

C#CCC=CCC#C + F -> C#CCC=CCF + C#C: ΔH 66.8 kJ/mol
  broken: C-C in C#CCC=CCC#C 462.9, F-H in F 570.3
  formed: C-F in C#CCC=CCF 409.2, C-H in C#C 557.2

COc1ccc(Cl)s1 + [H][H] -> Cl + COc1cccs1: ΔH -79.0 kJ/mol
  broken: Cl-C in COc1ccc(Cl)s1 409.9, H-H in [H][H] 435.4
  formed: Cl-H in Cl 431.1, C-H in COc1cccs1 493.2

N#CCC(=O)C=CCS + [H][H] -> N#CCC=O + C=CCS: ΔH 2.9 kJ/mol
  broken: C-C in N#CCC(=O)C=CCS 413.4, H-H in [H][H] 435.4
  formed: C-H in N#CCC=O 379.7, C-H in C=CCS 466.2

CSCOC[N+](=O)[O-] + Br -> O=[N+]([O-])COCBr + CS: ΔH 21.6 kJ/mol
  broken: C-S in CSCOC[N+](=O)[O-] 309.0, Br-H in Br 364.7
  formed: C-Br in O=[N+]([O-])COCBr 291.8, S-H in CS 360.3

CN=C(C)C(C)C + CCl -> C + CN=C(C)C(C)CCl: ΔH -22.4 kJ/mol
  broken: H-C in CN=C(C)C(C)C 425.6, C-Cl in CCl 349.7
  formed: H-C in C 438.0, C-Cl in CN=C(C)C(C)CCl 359.7